# Computed geometry and vibrations (isolated molecules, Å, at the energy minimum)

## C1CC[C@@H]2CCSCS[C@@H]2CC1, C10H18S2

Harmonic vibrations (cm^-1): 64, 99, 113, 179, 189, 206, 246, 251, 293, 303, 318, 369, 420, 484, 504, 538, 551, 653, 672, 708, 760, 775, 785, 828, 847, 857, 873, 929, 944, 977, 999, 1034, 1045, 1071, 1086, 1098, 1128, 1152, 1158, 1174, 1191, 1224, 1237, 1241, 1247, 1274, 1286, 1309, 1323, 1328, 1348, 1368, 1377, 1388, 1396, 1397, 1408, 1409, 1454, 1482, 1486, 1489, 1492, 1498, 1507, 1513, 2975, 3019, 3021, 3024, 3029, 3030, 3042, 3046, 3058, 3064, 3064, 3067, 3073, 3074, 3083, 3086, 3098, 3126
Zero-point energy: 167.7 kcal/mol
Entropy at 298.15 K (vibrations below 60 cm^-1 counted as 60): 447.3 J/(mol K)
Rotational constants (GHz): 1.356, 0.508, 0.427

30
C10H18S2
C 2.1006 1.9353 -0.8481
C 0.6393 2.0567 -1.2858
C -0.3946 1.5349 -0.2852
C -0.7273 0.0494 -0.4534
C -2.0652 -0.2457 0.2240
C -2.6017 -1.6699 0.1200
S -1.7145 -2.9665 1.0526
C -0.8972 -1.9983 2.3148
S 0.5701 -1.0266 1.8051
C 0.3837 -0.9054 -0.0039
C 1.7700 -0.6115 -0.5889
C 2.4491 0.6614 -0.0764
H 2.7301 2.0004 -1.7385
H 2.3634 2.7941 -0.2270
H 0.4948 1.5278 -2.2316
H 0.4369 3.1068 -1.5013
H -1.3229 2.0951 -0.4194
H -0.0717 1.7197 0.7438
H -0.8562 -0.1349 -1.5290
H -2.0102 0.0625 1.2705
H -2.8183 0.3999 -0.2356
H -3.6383 -1.6818 0.4532
H -2.5834 -2.0034 -0.9187
H -0.5431 -2.7200 3.0482
H -1.6149 -1.3423 2.8017
H 0.1087 -1.9116 -0.3213
H 1.6772 -0.5730 -1.6788
H 2.4008 -1.4702 -0.3579
H 2.2038 0.7928 0.9791
H 3.5308 0.5246 -0.1123

## C1CC[C@@H]2CN(CNC3C[C@@H]4CCCC[C@H]4C3)CCCC[C@@H]2C1, C21H38N2

Harmonic vibrations (cm^-1): 11, 26, 37, 60, 86, 109, 135, 158, 173, 178, 190, 198, 225, 262, 282, 288, 305, 322, 328, 332, 345, 350, 388, 400, 422, 450, 457, 459, 489, 490, 506, 528, 566, 588, 603, 662, 684, 764, 778, 792, 808, 819, 832, 840, 844, 854, 858, 864, 874, 881, 916, 924, 934, 938, 945, 952, 960, 970, 981, 1005, 1019, 1028, 1050, 1053, 1067, 1070, 1075, 1084, 1085, 1095, 1102, 1109, 1120, 1126, 1136, 1139, 1153, 1157, 1169, 1169, 1184, 1189, 1214, 1218, 1224, 1238, 1240, 1258, 1262, 1265, 1273, 1288, 1294, 1296, 1306, 1311, 1314, 1323, 1327, 1335, 1336, 1345, 1347, 1348, 1352, 1367, 1373, 1375, 1376, 1382, 1384, 1385, 1388, 1390, 1398, 1406, 1409, 1409, 1413, 1419, 1423, 1441, 1473, 1480, 1482, 1485, 1489, 1490, 1491, 1492, 1494, 1494, 1498, 1500, 1502, 1505, 1507, 1511, 1529, 2902, 2929, 2954, 2968, 2971, 2973, 2991, 2996, 3002, 3010, 3011, 3011, 3012, 3017, 3017, 3021, 3023, 3029, 3032, 3033, 3038, 3039, 3042, 3052, 3059, 3064, 3065, 3065, 3067, 3073, 3073, 3078, 3080, 3083, 3085, 3096, 3116, 3505
Zero-point energy: 359.2 kcal/mol
Entropy at 298.15 K (vibrations below 60 cm^-1 counted as 60): 618.9 J/(mol K)
Rotational constants (GHz): 0.444, 0.128, 0.110

61
C21H38N2
C 1.6609 -1.9337 3.8025
C 0.3304 -1.5077 3.1937
C 0.5327 -0.8765 1.8205
C 1.5118 0.2970 1.8779
C 1.5695 1.0469 0.5431
N 2.1159 0.2768 -0.5830
C 1.2204 0.2974 -1.7255
N -0.0116 -0.3944 -1.4179
C -1.0067 -0.3107 -2.4847
C -1.6097 1.1191 -2.5473
C -3.1151 0.9313 -2.3665
C -3.9133 2.0859 -1.7910
C -5.3645 1.6492 -1.5792
C -5.4677 0.3796 -0.7327
C -4.6315 -0.7665 -1.3066
C -3.1976 -0.3031 -1.4747
C -2.1940 -1.2327 -2.1414
C 3.4305 0.7466 -1.0173
C 4.4781 0.8454 0.0791
C 4.8122 -0.4512 0.8077
C 3.6576 -1.1103 1.5653
C 2.8663 -0.1433 2.4675
C 2.6229 -0.7523 3.8539
H 1.5106 -2.3388 4.8047
H 2.0954 -2.7360 3.1992
H -0.1462 -0.7784 3.8568
H -0.3480 -2.3598 3.1215
H 0.9097 -1.6300 1.1243
H -0.4181 -0.5330 1.4096
H 1.0932 1.0216 2.5903
H 2.1290 1.9814 0.6682
H 0.5432 1.3222 0.2927
H 0.9671 1.3285 -2.0223
H 1.7551 -0.1551 -2.5727
H 0.2137 -1.3659 -1.2373
H -0.5722 -0.5859 -3.4557
H -1.3547 1.6467 -3.4661
H -1.2158 1.6969 -1.7079
H -3.5567 0.6571 -3.3345
H -3.8714 2.9605 -2.4437
H -3.4714 2.3786 -0.8326
H -5.9364 2.4526 -1.1124
H -5.8220 1.4630 -2.5556
H -5.1147 0.5965 0.2801
H -6.5127 0.0789 -0.6432
H -5.0309 -1.0622 -2.2828
H -4.6917 -1.6419 -0.6565
H -2.8002 -0.0252 -0.4896
H -2.6296 -1.6407 -3.0571
H -1.8859 -2.0716 -1.5153
H 3.7849 0.0561 -1.7873
H 3.3435 1.7395 -1.4934
H 4.1843 1.6079 0.8014
H 5.3892 1.2237 -0.3904
H 5.2233 -1.1692 0.0926
H 5.6143 -0.2316 1.5181
H 2.9902 -1.5878 0.8520
H 4.0816 -1.9075 2.1818
H 3.4734 0.7555 2.6199
H 3.5782 -1.0545 4.2891
H 2.2010 0.0151 4.5109

## C1CC[C@@H]2CN[C@H]3CCC[C@@H]3[C@@H]2CC1, C13H23N

Harmonic vibrations (cm^-1): 19, 90, 117, 128, 196, 248, 258, 287, 299, 340, 368, 373, 401, 451, 494, 509, 548, 577, 619, 694, 750, 767, 801, 825, 832, 859, 885, 893, 918, 936, 955, 965, 973, 983, 1018, 1032, 1047, 1063, 1072, 1093, 1109, 1127, 1129, 1155, 1167, 1177, 1193, 1211, 1212, 1229, 1246, 1255, 1268, 1284, 1286, 1300, 1309, 1316, 1322, 1326, 1330, 1343, 1366, 1372, 1376, 1380, 1393, 1396, 1400, 1404, 1416, 1436, 1479, 1487, 1492, 1493, 1495, 1500, 1502, 1503, 1511, 1523, 2899, 2934, 2998, 3007, 3010, 3012, 3016, 3024, 3026, 3033, 3047, 3054, 3058, 3061, 3066, 3067, 3069, 3071, 3080, 3089, 3099, 3117, 3513
Zero-point energy: 217.7 kcal/mol
Entropy at 298.15 K (vibrations below 60 cm^-1 counted as 60): 451.6 J/(mol K)
Rotational constants (GHz): 1.298, 0.488, 0.392

37
C13H23N
C 3.3562 -0.4575 0.3815
C 3.0395 1.0389 0.3927
C 1.8345 1.3994 1.2641
C 0.4515 1.2792 0.6107
C -0.5943 1.1077 1.7140
N -1.9522 1.0646 1.1774
C -2.0854 -0.0559 0.2638
C -3.4303 -0.1720 -0.4333
C -3.1239 -1.0142 -1.6903
C -1.5939 -0.8946 -1.9268
C -1.1246 0.1351 -0.8986
C 0.3376 0.1694 -0.4527
C 0.9085 -1.1727 0.0264
C 2.3733 -1.3493 -0.3708
H 3.4114 -0.7937 1.4218
H 4.3516 -0.6087 -0.0422
H 2.9014 1.4087 -0.6269
H 3.9141 1.5588 0.7879
H 1.8669 0.7650 2.1563
H 1.9410 2.4240 1.6267
H 0.2249 2.2209 0.1014
H -0.5184 1.9457 2.4088
H -0.3517 0.1945 2.2806
H -2.6133 0.9779 1.9391
H -1.8495 -1.0166 0.7573
H -3.7538 0.8333 -0.7079
H -4.2057 -0.6161 0.1907
H -3.4034 -2.0552 -1.5337
H -3.6940 -0.6602 -2.5470
H -1.1160 -1.8603 -1.7649
H -1.3545 -0.5873 -2.9440
H -1.3560 1.1318 -1.2935
H 0.9324 0.4779 -1.3185
H 0.3362 -1.9969 -0.4008
H 0.8095 -1.2710 1.1107
H 2.6684 -2.3894 -0.2150
H 2.4620 -1.1611 -1.4450